## Conformers of O=C[C@@H]1c2ncccc2C[C@H]1C(=O)N(CO)c1cncnc1, computed (isolated molecules, atoms numbered as in the SMILES, hydrogens last, ±0.1 kcal/mol)

conformer: shape | relative energy (kcal/mol)
1: O1-C2-C3-C4 130°; C10-C11-C12-O13 75°; C11-C12-N14-C15 175°; C12-N14-C15-O16 -68°; N14-C15-O16-H33 71°; hydrogen bond O16-H···O13 2.27 Å | 0.00
2: O1-C2-C3-C4 128°; C10-C11-C12-O13 67°; C11-C12-N14-C15 -8°; C12-N14-C15-O16 -83°; N14-C15-O16-H33 64°; hydrogen bond O16-H···O1 1.90 Å | 0.09
3: O1-C2-C3-C4 132°; C10-C11-C12-O13 84°; C11-C12-N14-C15 -180°; C12-N14-C15-O16 69°; N14-C15-O16-H33 -70° | 0.69